Electron affinities of radicals (calculated, gas phase, 298.15 K, from a machine-learned potential, ±0.5 kcal/mol):

radical	anion	electron affinity (kcal/mol)
[CH2]C(=O)ONCCF	[CH2-]C(=O)ONCCF	51.5
CC(=O)O[N]CCF	CC(=O)O[N-]CCF	36.7
[C]#CCCC(C)C(=O)O	[C-]#CCCC(C)C(=O)O	83.0
C#CCC[C](C)C(=O)O	C#CCC[C-](C)C(=O)O	37.7
C#CCCC(C)C([O])=O	C#CCCC(C)C(=O)[O-]	82.1